Bonds broken and formed, calculated (gas phase, 298.15 K, bond dissociation enthalpies in kcal/mol, ±0.5 kcal/mol):

CCC1CCCOC1 + OO -> OCCC1CCCOC1 + O; broken C-H in CCC1CCCOC1 100.9, O-O in OO 50.1; formed C-O in OCCC1CCCOC1 93.5, H-O in O 118.6; ΔH 151.0 - 212.1 = -61.1 kcal/mol

CCC1CCCS1 + C -> CC + CC1CCCS1; broken C-C in CCC1CCCS1 89.1, C-H in C 104.7; formed C-C in CC 90.0, C-H in CC1CCCS1 100.7; ΔH 193.8 - 190.7 = 3.1 kcal/mol